Computed acidities (gas phase, 298.15 K, ±2 kJ/mol)

**COc1cc(CO)cc(C(=O)Nc2ncnn2C(C)(C)C)c1**

ion formed,atom,deprotonation enthalpy (kJ/mol)
COc1cc(CO)cc(C(=O)[N-]c2ncnn2C(C)(C)C)c1,N,1390.0
COc1cc(C[O-])cc(C(=O)Nc2ncnn2C(C)(C)C)c1,O,1501.4

**OC1CCC(c2ccncc2)CC1**

ion formed,atom,deprotonation enthalpy (kJ/mol)
[O-]C1CCC(c2ccncc2)CC1,O,1537.1

**CP(COC(F)F)c1nnc(F)[nH]1**

ion formed,atom,deprotonation enthalpy (kJ/mol)
CP(COC(F)F)c1nnc(F)[n-]1,N,1333.2

**NC(=O)c1cc(Cl)no1**

ion formed,atom,deprotonation enthalpy (kJ/mol)
[NH-]C(=O)c1cc(Cl)no1,N,1443.1

**CC(C)(CN)S(C)(=O)=O**

ion formed,atom,deprotonation enthalpy (kJ/mol)
[CH2-]S(=O)(=O)C(C)(C)CN,C,1516.2
CC(C)(C[NH-])S(C)(=O)=O,N,1577.4

**CS(=O)(=O)C1OCOO1**

ion formed,atom,deprotonation enthalpy (kJ/mol)
[CH2-]S(=O)(=O)C1OCOO1,C,1492.3